Conformers (calculated, gas phase, atoms numbered as in the SMILES, hydrogens last, ±0.1 kcal/mol)

O=C(O)Cc1cc[nH]c(=O)c1:

{"conformer": "1", "shape": "O1-C2-O3-H12 1°; O1-C2-C4-C5 -85°; C2-C4-C5-C6 60°", "energy_above_the_lowest_kcal_per_mol": 0.00}
{"conformer": "2", "shape": "O1-C2-O3-H12 0°; O1-C2-C4-C5 -7°; C2-C4-C5-C6 63°", "energy_above_the_lowest_kcal_per_mol": 0.17}
{"conformer": "3", "shape": "O1-C2-O3-H12 -1°; O1-C2-C4-C5 -25°; C2-C4-C5-C6 159°", "energy_above_the_lowest_kcal_per_mol": 2.02}
{"conformer": "4", "shape": "O1-C2-O3-H12 177°; O1-C2-C4-C5 -139°; C2-C4-C5-C6 73°", "energy_above_the_lowest_kcal_per_mol": 3.76}

C=C[C@@H](Br)O/C=C/P(C)C:

{"conformer": "1", "shape": "C1-C2-C3-Br4 -121°; C2-C3-O5-C6 165°; C3-O5-C6-C7 5°; C6-C7-P8-C9 131°", "energy_above_the_lowest_kcal_per_mol": 0.00}
{"conformer": "2", "shape": "C1-C2-C3-Br4 111°; C2-C3-O5-C6 165°; C3-O5-C6-C7 5°; C6-C7-P8-C9 -129°", "energy_above_the_lowest_kcal_per_mol": 0.09}
{"conformer": "3", "shape": "C1-C2-C3-Br4 110°; C2-C3-O5-C6 169°; C3-O5-C6-C7 172°; C6-C7-P8-C9 -131°", "energy_above_the_lowest_kcal_per_mol": 1.01}
{"conformer": "4", "shape": "C1-C2-C3-Br4 -121°; C2-C3-O5-C6 165°; C3-O5-C6-C7 5°; C6-C7-P8-C9 -14°", "energy_above_the_lowest_kcal_per_mol": 1.52}
{"conformer": "5", "shape": "C1-C2-C3-Br4 110°; C2-C3-O5-C6 165°; C3-O5-C6-C7 5°; C6-C7-P8-C9 -14°", "energy_above_the_lowest_kcal_per_mol": 1.58}

COC(=O)COCOC[N+](=O)[O-]:

{"conformer": "1", "shape": "C1-O2-C3-O4 1°; O2-C3-C5-O6 8°; C3-C5-O6-C7 74°; C5-O6-C7-O8 -155°; O6-C7-O8-C9 59°", "energy_above_the_lowest_kcal_per_mol": 0.00}
{"conformer": "2", "shape": "C1-O2-C3-O4 -2°; O2-C3-C5-O6 -161°; C3-C5-O6-C7 92°; C5-O6-C7-O8 -61°; O6-C7-O8-C9 -69°", "energy_above_the_lowest_kcal_per_mol": 0.87}
{"conformer": "3", "shape": "C1-O2-C3-O4 0°; O2-C3-C5-O6 173°; C3-C5-O6-C7 77°; C5-O6-C7-O8 -158°; O6-C7-O8-C9 57°", "energy_above_the_lowest_kcal_per_mol": 2.46}
{"conformer": "4", "shape": "C1-O2-C3-O4 -1°; O2-C3-C5-O6 164°; C3-C5-O6-C7 69°; C5-O6-C7-O8 126°; O6-C7-O8-C9 -67°", "energy_above_the_lowest_kcal_per_mol": 3.25}

CC[C@@]1(CCO)C[C@@H](COC)Cc2[nH]nnc21:

{"conformer": "1", "shape": "C1-C2-C3-C4 180°; C2-C3-C4-C5 -60°; C3-C4-C5-O6 -75°; C4-C5-O6-H27 73°; C7-C8-C9-O10 179°; hydrogen bond O6-H···N16 2.01 Å", "energy_above_the_lowest_kcal_per_mol": 0.00}
{"conformer": "2", "shape": "C1-C2-C3-C4 169°; C2-C3-C4-C5 171°; C3-C4-C5-O6 59°; C4-C5-O6-H27 43°; C7-C8-C9-O10 -64°", "energy_above_the_lowest_kcal_per_mol": 2.13}
{"conformer": "3", "shape": "C1-C2-C3-C4 -61°; C2-C3-C4-C5 -58°; C3-C4-C5-O6 82°; C4-C5-O6-H27 -170°; C7-C8-C9-O10 180°", "energy_above_the_lowest_kcal_per_mol": 2.40}
{"conformer": "4", "shape": "C1-C2-C3-C4 53°; C2-C3-C4-C5 169°; C3-C4-C5-O6 59°; C4-C5-O6-H27 41°; C7-C8-C9-O10 179°", "energy_above_the_lowest_kcal_per_mol": 2.56}
{"conformer": "5", "shape": "C1-C2-C3-C4 -177°; C2-C3-C4-C5 -56°; C3-C4-C5-O6 -174°; C4-C5-O6-H27 69°; C7-C8-C9-O10 179°", "energy_above_the_lowest_kcal_per_mol": 2.63}

CC[C@@]1(CCO)C[C@H](COC)Cc2[nH]nnc21:

{"conformer": "1", "shape": "C1-C2-C3-C4 -54°; C2-C3-C4-C5 -50°; C3-C4-C5-O6 -81°; C4-C5-O6-H27 59°; C7-C8-C9-O10 59°; hydrogen bond O6-H···N16 1.91 Å", "energy_above_the_lowest_kcal_per_mol": 0.00}
{"conformer": "2", "shape": "C1-C2-C3-C4 -171°; C2-C3-C4-C5 -50°; C3-C4-C5-O6 -76°; C4-C5-O6-H27 60°; C7-C8-C9-O10 -177°; hydrogen bond O6-H···N16 1.93 Å", "energy_above_the_lowest_kcal_per_mol": 0.62}
{"conformer": "3", "shape": "C1-C2-C3-C4 56°; C2-C3-C4-C5 50°; C3-C4-C5-O6 64°; C4-C5-O6-H27 175°; C7-C8-C9-O10 -180°", "energy_above_the_lowest_kcal_per_mol": 1.15}
{"conformer": "4", "shape": "C1-C2-C3-C4 -172°; C2-C3-C4-C5 -50°; C3-C4-C5-O6 -77°; C4-C5-O6-H27 61°; C7-C8-C9-O10 61°; hydrogen bond O6-H···N16 1.93 Å", "energy_above_the_lowest_kcal_per_mol": 1.19}
{"conformer": "5", "shape": "C1-C2-C3-C4 -55°; C2-C3-C4-C5 -159°; C3-C4-C5-O6 -66°; C4-C5-O6-H27 -180°; C7-C8-C9-O10 -180°", "energy_above_the_lowest_kcal_per_mol": 1.22}